Calculated geometry (isolated molecules, Å, at the energy minimum)

C/N=C(/Cc1ccco1)OC, C8H11NO2

Rotational constants (GHz): 2.226, 0.670, 0.616

22
C8H11NO2
C -0.669 0.876 -0.736
H 1.084 -1.573 -0.839
C 0.549 1.175 0.094
C -0.688 0.493 2.040
N 1.586 1.653 -0.452
H -0.436 0.277 3.073
C 0.019 -1.634 -0.978
H -0.431 -3.815 -1.343
O -2.119 -1.022 -1.161
H -1.416 1.303 2.012
C -0.845 -0.589 -0.943
O 0.534 0.881 1.423
H 3.510 2.382 -0.166
H -2.985 -2.866 -1.536
H 3.128 0.954 0.808
H -0.526 1.385 -1.687
C -2.051 -2.371 -1.345
H -1.105 -0.399 1.575
C 2.733 1.892 0.413
H 2.471 2.520 1.266
H -1.571 1.277 -0.274
C -0.771 -2.800 -1.242

COC(=O)C/C(=N\CC#N)OC, C7H10N2O3

Rotational constants (GHz): 1.087, 0.662, 0.482

22
C7H10N2O3
H -1.007 -2.456 2.007
C 0.780 0.550 0.129
N -1.068 -0.449 1.497
H -3.137 0.980 0.886
H -2.847 2.735 1.077
C 0.707 -0.080 -1.242
C 0.842 -1.615 2.445
H 1.540 0.011 0.697
N 1.784 -1.505 3.107
O -0.045 -0.967 -1.557
H -0.032 -2.067 0.597
O -1.189 1.668 0.694
C 1.665 -0.139 -3.365
H 2.455 0.383 -3.891
H -2.401 1.589 2.376
H 1.107 1.582 0.038
H 1.885 -1.200 -3.291
O 1.622 0.450 -2.058
C -2.481 1.740 1.302
H 0.711 -0.005 -3.867
C -0.545 0.501 0.839
C -0.343 -1.708 1.580